# Conformers, computed (gas phase, atoms numbered as in the SMILES, hydrogens last, ±0.4 kJ/mol)

## CC[C@]1([N+](=O)[O-])[C@H](C(=O)OC)N[C@H](NC(C)=O)[C@H](F)[C@]1(O)C#N

| conformer | shape | relative energy (kJ/mol) |
| --- | --- | --- |
| 1 | C1-C2-C3-N4 -72°; C2-C3-N4-O5 -178°; C3-C7-C8-O9 -135°; C7-C8-O10-C11 178°; N12-C13-N14-C15 77°; C2 on C3 axial; N4 on C3 equatorial; C8 on C7 equatorial; N14 on C13 equatorial; F19 on C18 axial; O21 on C20 axial; C22 on C20 equatorial; hydrogen bond O21-H···O5 1.80 Å | 0.0 |
| 2 | C1-C2-C3-N4 22°; C2-C3-N4-O5 -83°; C3-C7-C8-O9 -62°; C7-C8-O10-C11 178°; N12-C13-N14-C15 165°; C2 on C3 axial; N4 on C3 equatorial; C8 on C7 equatorial; N14 on C13 equatorial; F19 on C18 axial; O21 on C20 axial; C22 on C20 equatorial; hydrogen bond O21-H···O6 2.13 Å | 9.1 |
| 3 | C1-C2-C3-N4 150°; C2-C3-N4-O5 16°; C3-C7-C8-O9 -149°; C7-C8-O10-C11 176°; N12-C13-N14-C15 77°; C2 on C3 axial; N4 on C3 equatorial; C8 on C7 equatorial; N14 on C13 equatorial; F19 on C18 axial; O21 on C20 axial; C22 on C20 equatorial; hydrogen bond O21-H···O6 1.83 Å | 13.4 |
| 4 | C1-C2-C3-N4 -70°; C2-C3-N4-O5 -176°; C3-C7-C8-O9 -122°; C7-C8-O10-C11 -180°; N12-C13-N14-C15 144° | 13.8 |
| 5 | C1-C2-C3-N4 -59°; C2-C3-N4-O5 132°; C3-C7-C8-O9 102°; C7-C8-O10-C11 -179°; N12-C13-N14-C15 168°; C2 on C3 axial; N4 on C3 equatorial; C8 on C7 equatorial; N14 on C13 equatorial; F19 on C18 axial; O21 on C20 axial; C22 on C20 equatorial; hydrogen bond O21-H···O5 1.94 Å | 17.5 |

## CC[C@]1([N+](=O)[O-])[C@H](C(=O)OC)N[C@H](NC(C)=O)[C@H](F)[C@@]1(O)C#N

| conformer | shape | relative energy (kJ/mol) |
| --- | --- | --- |
| 1 | C1-C2-C3-N4 22°; C2-C3-N4-O5 79°; C3-C7-C8-O9 -53°; C7-C8-O10-C11 179°; N12-C13-N14-C15 69°; C2 on C3 axial; N4 on C3 equatorial; C8 on C7 equatorial; N14 on C13 equatorial; F19 on C18 axial; O21 on C20 equatorial; C22 on C20 axial; hydrogen bond O21-H···O5 1.96 Å | 0.0 |
| 2 | C1-C2-C3-N4 61°; C2-C3-N4-O5 -83°; C3-C7-C8-O9 -128°; C7-C8-O10-C11 178°; N12-C13-N14-C15 133°; C2 on C3 equatorial; N4 on C3 axial; C8 on C7 axial; N14 on C13 axial; F19 on C18 equatorial; O21 on C20 axial; C22 on C20 equatorial; hydrogen bond N14-H···O9 1.90 Å | 2.2 |
| 3 | C1-C2-C3-N4 25°; C2-C3-N4-O5 -96°; C3-C7-C8-O9 -60°; C7-C8-O10-C11 177°; N12-C13-N14-C15 167°; C2 on C3 axial; N4 on C3 equatorial; C8 on C7 equatorial; N14 on C13 equatorial; F19 on C18 axial; O21 on C20 equatorial; C22 on C20 axial; hydrogen bond O21-H···O6 1.99 Å | 3.8 |
| 4 | C1-C2-C3-N4 64°; C2-C3-N4-O5 -81°; C3-C7-C8-O9 -140°; C7-C8-O10-C11 175°; N12-C13-N14-C15 67°; C2 on C3 equatorial; N4 on C3 axial; C8 on C7 axial; N14 on C13 axial; F19 on C18 equatorial; O21 on C20 axial; C22 on C20 equatorial | 4.1 |
| 5 | C1-C2-C3-N4 -57°; C2-C3-N4-O5 -72°; C3-C7-C8-O9 -68°; C7-C8-O10-C11 -180°; N12-C13-N14-C15 167°; C2 on C3 axial; N4 on C3 equatorial; C8 on C7 equatorial; N14 on C13 equatorial; F19 on C18 axial; O21 on C20 equatorial; C22 on C20 axial; hydrogen bond O21-H···O6 2.04 Å | 8.0 |